## Reaction energies, calculated (isolated molecules, 298.15 K, machine-learned potential, ±0.03 eV)

reaction: heat of reaction (eV) | Gibbs energy of reaction (eV) | log10 K
O=CCC(=O)C=CCS + Cl -> O=CCC(=O)CC(Cl)CS: -0.572 | -0.087 | 1.5
O=CCC(=O)C=CCS + Br -> O=CCC(=O)C(Br)CCS: -0.607 | -0.132 | 2.2
O=CCC=CC(=O)CS + NO -> O=CCC=CC(CS)=NO + O: -0.527 | -0.449 | 7.6
O=CCC=CC(=O)CS + ClCl -> O=CCC=CC(=O)C(S)Cl + Cl: -1.127 | -1.092 | 18.5
C#CCC(=O)C=CO + C=CC=C -> C#CCC(=O)C1CC=CCC1O: -1.235 | -0.610 | 10.3
C#CCC(=O)C=CO + C -> C#CCC=O + CC=CO: 0.913 | 0.742 | -12.5
C#CCC(O)=CC(C)=O + NO -> C#CCC(O)=CC(C)=NO + O: -0.314 | -0.245 | 4.1
C#CCC(O)=CC(C)=O + CN -> C#CCC(O)=CC(C)=NC + O: -0.048 | 0.012 | -0.2
C#CCCC(=O)C=CO + Br -> C#CCCC(=O)CC(O)Br: -0.326 | 0.141 | -2.4
C#CCCC(=O)C=CO + C=CC=C -> C#CCCC(=O)C1CC=CCC1O: -1.240 | -0.616 | 10.4
C=C(C)C(O)=CC(C)=O + C -> C=C(C)C(=C)O + CC(C)=O: 0.692 | 0.575 | -9.7
C=C(C)C(O)=CC(C)=O + Br -> C=C(C)C(O)(Br)CC(C)=O: -0.145 | 0.334 | -5.7
C=C(C)CC(=O)C=CO + [H][H] -> C=C(C)CC(O)C=CO: -0.231 | 0.163 | -2.7
C=C(C)CC(=O)C=CO + [H][H] -> CC(C)CC(=O)C=CO: -1.243 | -0.854 | 14.4
C=CCC(=O)C=CO + C#N -> C=CCC(O)(C#N)C=CO: 0.018 | 0.486 | -8.2
C=CCC(=O)C=CO + NO -> C=CCC(C=CO)=NO + O: -0.345 | -0.282 | 4.8
CC#CCC(=O)C=CO + Br -> CC#CCC(=O)CC(O)Br: -0.326 | 0.137 | -2.3
CC#CCC(=O)C=CO + CN -> CC#CCC(C=CO)=NC + O: -0.034 | 0.025 | -0.4
CC(=O)C=C(N)O + [H][H] -> CC(O)C=C(N)O: 0.130 | 0.521 | -8.8
CC(=O)C=C(N)O + ClCl -> NC(O)=CC(=O)CCl + Cl: -1.140 | -1.127 | 19.1
CC(=O)C=C(O)B(O)O + CN -> CN=C(C)C=C(O)B(O)O + O: -0.087 | -0.031 | 0.5
CC(=O)C=C(O)B(O)O + BrBr -> CC(=O)C(Br)C(O)(Br)B(O)O: -0.708 | -0.214 | 3.6
CC(=O)C=C(O)C#N + Cl -> CC(=O)CC(O)(Cl)C#N: -0.086 | 0.381 | -6.4
CC(=O)C=C(O)C#N + Cl -> CC(=O)C(Cl)C(O)C#N: 0.048 | 0.513 | -8.7